# Calculated bonds broken and formed (isolated molecules, 298.15 K, bond dissociation enthalpies in kJ/mol, ±2 kJ/mol)

C=CCN=CCC(C)C + O (water) → CC(C)CO + C=CCN=C: ΔH 74.9 kJ/mol
  broken: C-C in C=CCN=CCC(C)C 379.7, O-H in O (water) 496.4
  formed: C-O in CC(C)CO 394.9, C-H in C=CCN=C 406.3